## Reaction enthalpies from bond strengths, calculated (gas phase, 298.15 K, bond dissociation enthalpies in kJ/mol, from a machine-learned potential, ±1.9 kJ/mol)

CC(=O)NC=CN + [H][H] → C + NC=CNC=O: ΔH -29 kJ/mol
  broken: C-C in CC(=O)NC=CN 372, H-H in [H][H] 435
  formed: C-H in C 438, C-H in NC=CNC=O 398

Cc1cnc(N)[nH]1 + O → Nc1ncc(CO)[nH]1 + [H][H]: ΔH 89 kJ/mol
  broken: C-H in Cc1cnc(N)[nH]1 361, O-H in O 496
  formed: C-O in Nc1ncc(CO)[nH]1 333, H-H in [H][H] 435